## Computed bond strengths of CC(=O)OCOC(=O)C(N)C=O (gas phase, 298.15 K, some bonds left out, machine-learned potential, ±0.5 kcal/mol)

bond	radicals formed	bond dissociation enthalpy (kcal/mol)
N-H	CC(=O)OCOC(=O)C([NH])C=O + hydrogen atom, [H]	104.1
C-H	CC(=O)O[CH]OC(=O)C(N)C=O + hydrogen atom, [H]	101.3
C-H	[CH2]C(=O)OCOC(=O)C(N)C=O + hydrogen atom, [H]	98.2
C-O	CC(=O)OC[O] + NC([C]=O)C=O	96.6
C-O	acetyl radical, C[C]=O + NC(C=O)C(=O)OC[O]	96.6
C-C	methyl radical, [CH3] + NC(C=O)C(=O)OCO[C]=O	96.2
C-H	CC(=O)OCOC(=O)C(N)[C]=O + hydrogen atom, [H]	90.5
C-O	CC([O])=O + [CH2]OC(=O)C(N)C=O	90.0
C-N	CC(=O)OCOC(=O)[CH]C=O + amino radical, [NH2]	78.0
C-H	CC(=O)OCOC(=O)[C](N)C=O + hydrogen atom, [H]	70.2
C-C	CC(=O)OCO[C]=O + N[CH]C=O	67.1
C-C	CC(=O)OCOC(=O)[CH]N + formyl radical, [CH]=O	62.2